Enthalpies of homolysis (computed, isolated molecules, 298.15 K, ±2 kJ/mol):

C=CC1CCN(CO)C(=O)C1:

bond,radicals formed,enthalpy of homolysis (kJ/mol)
C-H,C=C[C]1CCN(CO)C(=O)C1 + hydrogen atom ([H]),352
C-H,C=CC1C[CH]N(CO)C(=O)C1 + hydrogen atom ([H]),382
C-H,C=CC1CCN([CH]O)C(=O)C1 + hydrogen atom ([H]),386
C-O,[CH2]N1CCC(C=C)CC1=O + hydroxyl radical ([OH]),389
C-H,C=CC1[CH]C(=O)N(CO)CC1 + hydrogen atom ([H]),394
C-N,C=CC1CC[N]C(=O)C1 + [CH2]O,400
C-C,vinyl radical ([CH]=C) + O=C1C[CH]CCN1CO,418
C-H,C=CC1[CH]CN(CO)C(=O)C1 + hydrogen atom ([H]),418
O-H,C=CC1CCN(C[O])C(=O)C1 + hydrogen atom ([H]),449
C-H,C=[C]C1CCN(CO)C(=O)C1 + hydrogen atom ([H]),452
C-H,[CH]=CC1CCN(CO)C(=O)C1 + hydrogen atom ([H]),465

C#Cc1ccc2cc(CCO)c3c(c2c1)CCCC3:

bond,radicals formed,enthalpy of homolysis (kJ/mol)
C-C,C#Cc1ccc2cc([CH2])c3c(c2c1)CCCC3 + [CH2]O,309
C-H,C#Cc1ccc2cc(CCO)c3c(c2c1)[CH]CCC3 + hydrogen atom ([H]),356
C-H,C#Cc1ccc2cc(CCO)c3c(c2c1)CCC[CH]3 + hydrogen atom ([H]),361
C-H,C#Cc1ccc2cc([CH]CO)c3c(c2c1)CCCC3 + hydrogen atom ([H]),371
C-H,C#Cc1ccc2cc(C[CH]O)c3c(c2c1)CCCC3 + hydrogen atom ([H]),394
C-O,C#Cc1ccc2cc(C[CH2])c3c(c2c1)CCCC3 + hydroxyl radical ([OH]),397
C-H,C#Cc1ccc2cc(CCO)c3c(c2c1)C[CH]CC3 + hydrogen atom ([H]),414
C-H,C#Cc1ccc2cc(CCO)c3c(c2c1)CC[CH]C3 + hydrogen atom ([H]),415
C-C,C#Cc1ccc2c[c]c3c(c2c1)CCCC3 + [CH2]CO,431
O-H,C#Cc1ccc2cc(CC[O])c3c(c2c1)CCCC3 + hydrogen atom ([H]),443
C-H,C#Cc1[c]c2c3c(c(CCO)cc2cc1)CCCC3 + hydrogen atom ([H]),472
C-H,C#Cc1ccc2[c]c(CCO)c3c(c2c1)CCCC3 + hydrogen atom ([H]),473
C-H,C#Cc1c[c]c2cc(CCO)c3c(c2c1)CCCC3 + hydrogen atom ([H]),474
C-H,C#Cc1[c]cc2cc(CCO)c3c(c2c1)CCCC3 + hydrogen atom ([H]),478
C-H,[C]#Cc1ccc2cc(CCO)c3c(c2c1)CCCC3 + hydrogen atom ([H]),541
C-C,[C]#C + OCCc1cc2cc[c]cc2c2c1CCCC2,586

C1CCC2COC2NC1:

bond,radicals formed,enthalpy of homolysis (kJ/mol)
C-H,C1CCC2CO[C]2NC1 + hydrogen atom ([H]),384
C-H,[CH]1CCCC2COC2N1 + hydrogen atom ([H]),385
N-H,C1CCC2COC2[N]C1 + hydrogen atom ([H]),392
C-H,[CH]1CCCNC2OCC12 + hydrogen atom ([H]),395
C-H,C1CC[C]2COC2NC1 + hydrogen atom ([H]),398
C-H,[CH]1CCNC2OCC2C1 + hydrogen atom ([H]),399
C-H,[CH]1OC2NCCCCC12 + hydrogen atom ([H]),402
C-H,[CH]1CCC2COC2NC1 + hydrogen atom ([H]),407

CC(C)(C)n1cnc(C#N)c1:

bond,radicals formed,enthalpy of homolysis (kJ/mol)
C-C,methyl radical ([CH3]) + C[C](C)n1cnc(C#N)c1,349
C-N,tert-butyl radical (C[C](C)C) + N#CC1=C[N]C=N1,353
C-H,[CH2]C(C)(C)n1cnc(C#N)c1 + hydrogen atom ([H]),430
C-H,CC(C)(C)n1[c]nc(C#N)c1 + hydrogen atom ([H]),488
C-H,CC(C)(C)n1[c]c(C#N)nc1 + hydrogen atom ([H]),504
C-C,CC(C)(C)n1c[c]nc1 + [C]#N,581

C=C(C)CC(=O)NCSC:

bond,radicals formed,enthalpy of homolysis (kJ/mol)
C-S,[CH2]NC(=O)CC(=C)C + C[S],283
C-S,C=C(C)CC(=O)NC[S] + methyl radical ([CH3]),314
C-C,[CH2]C(=C)C + CSCN[C]=O,318
C-H,C=C(C)[CH]C(=O)NCSC + hydrogen atom ([H]),360
C-H,[CH2]C(=C)CC(=O)NCSC + hydrogen atom ([H]),373
C-N,C=C(C)CC([NH])=O + [CH2]SC,380
C-H,C=C(C)CC(=O)N[CH]SC + hydrogen atom ([H]),383
C-H,[CH2]SCNC(=O)CC(=C)C + hydrogen atom ([H]),393
C-C,C=[C]C + [CH2]C(=O)NCSC,402
C-N,C=C(C)C[C]=O + CSC[NH],410
C-C,C=[C]CC(=O)NCSC + methyl radical ([CH3]),420
N-H,C=C(C)CC(=O)[N]CSC + hydrogen atom ([H]),456
C-H,[CH]=C(C)CC(=O)NCSC + hydrogen atom ([H]),469

N#Cc1oc(F)cc1CN:

bond,radicals formed,enthalpy of homolysis (kJ/mol)
C-N,[CH2]c1cc(F)oc1C#N + amino radical ([NH2]),302
C-H,N#Cc1oc(F)cc1[CH]N + hydrogen atom ([H]),330
N-H,N#Cc1oc(F)cc1C[NH] + hydrogen atom ([H]),419
C-C,N#Cc1[c]cc(F)o1 + [CH2]N,438
C-H,N#Cc1oc(F)[c]c1CN + hydrogen atom ([H]),512
C-F,N#Cc1o[c]cc1CN + fluorine atom ([F]),543
C-C,[C]#N + NCc1[c]oc(F)c1,585

NCNCc1ccccc1:

bond,radicals formed,enthalpy of homolysis (kJ/mol)
C-N,[NH]CN + benzyl radical ([CH2]c1ccccc1),291
C-N,[CH2]N + [NH]Cc1ccccc1,329
C-H,NCN[CH]c1ccccc1 + hydrogen atom ([H]),332
C-N,amino radical ([NH2]) + [CH2]NCc1ccccc1,338
C-H,N[CH]NCc1ccccc1 + hydrogen atom ([H]),382
N-H,NC[N]Cc1ccccc1 + hydrogen atom ([H]),394
C-C,[CH2]NCN + phenyl radical ([c]1ccccc1),397
N-H,[NH]CNCc1ccccc1 + hydrogen atom ([H]),415
C-H,NCNCc1c[c]ccc1 + hydrogen atom ([H]),471
C-H,NCNCc1[c]cccc1 + hydrogen atom ([H]),471
C-H,NCNCc1cc[c]cc1 + hydrogen atom ([H]),472

O=C(CCl)CBr:

bond,radicals formed,enthalpy of homolysis (kJ/mol)
C-Br,[CH2]C(=O)CCl + bromine atom ([Br]),258
C-Cl,[CH2]C(=O)CBr + chlorine atom ([Cl]),315
C-C,O=[C]CBr + [CH2]Cl,330
C-C,O=[C]CCl + [CH2]Br,339
C-H,O=C([CH]Cl)CBr + hydrogen atom ([H]),376
C-H,O=C([CH]Br)CCl + hydrogen atom ([H]),384